Computed enthalpies of homolysis (isolated molecules, 298.15 K, some bonds left out, machine-learned potential, ±0.5 kcal/mol)

O=C(CP(=O)(O)O)NCC(F)(F)F

bond  radicals formed                      enthalpy of homolysis (kcal/mol)
C-F   O=C(CP(=O)(O)O)NC[C](F)F + [F]       127.6
O-P   O=C(C[P](=O)O)NCC(F)(F)F + [OH]      122.0
O-H   [O]P(=O)(O)CC(=O)NCC(F)(F)F + [H]    115.5
N-H   O=C(CP(=O)(O)O)[N]CC(F)(F)F + [H]    110.8
C-N   O=[C]CP(=O)(O)O + [NH]CC(F)(F)F      101.6
C-N   [NH]C(=O)CP(=O)(O)O + [CH2]C(F)(F)F  99.8
C-H   O=C([CH]P(=O)(O)O)NCC(F)(F)F + [H]   98.1
C-H   O=C(CP(=O)(O)O)N[CH]C(F)(F)F + [H]   96.0
C-C   [CH2]NC(=O)CP(=O)(O)O + F[C](F)F     92.3
C-C   O=[C]NCC(F)(F)F + [CH2]P(=O)(O)O     91.8
C-P   [CH2]C(=O)NCC(F)(F)F + O=[P](O)O     91.2

CN(C)CCCCN(C)C

bond  radicals formed            enthalpy of homolysis (kcal/mol)
C-H   CN(C)C[CH]CCN(C)C + [H]    98.3
C-H   CN(C)[CH]CCCN(C)C + [H]    92.3
C-H   [CH2]N(C)CCCCN(C)C + [H]   92.2
C-C   [CH2]CN(C)C + [CH2]CN(C)C  88.6
C-C   [CH2]N(C)C + [CH2]CCN(C)C  80.9
C-N   C[N]C + [CH2]CCCN(C)C      79.3
C-N   [CH3] + C[N]CCCCN(C)C      77.7

Cc1ccc2nc(O)[nH]c2c1

bond  radicals formed                 enthalpy of homolysis (kcal/mol)
C-O   Cc1ccc2n[c][nH]c2c1 + [OH]      120.5
C-H   Cc1c[c]c2nc(O)[nH]c2c1 + [H]    114.3
C-H   Cc1[c]c2[nH]c(O)nc2cc1 + [H]    113.5
C-H   Cc1[c]cc2nc(O)[nH]c2c1 + [H]    112.8
C-C   [CH3] + Oc1nc2cc[c]cc2[nH]1     103.2
N-H   Cc1ccc2c(c1)[N]C(O)=N2 + [H]    92.4
C-H   [CH2]c1ccc2nc(O)[nH]c2c1 + [H]  88.9
O-H   Cc1ccc2nc([O])[nH]c2c1 + [H]    79.7

CC(=O)c1cc(C(C)C)ccc1C(C)(C)C

bond  radicals formed                            enthalpy of homolysis (kcal/mol)
C-H   CC(=O)c1cc(C(C)C)[c]cc1C(C)(C)C + [H]      111.9
C-H   CC(=O)c1[c]c(C(C)C)ccc1C(C)(C)C + [H]      110.8
C-H   CC(=O)c1cc(C(C)C)c[c]c1C(C)(C)C + [H]      110.0
C-C   CC(=O)c1c[c]ccc1C(C)(C)C + C[CH]C          101.5
C-H   [CH2]C(C)c1ccc(C(C)(C)C)c(C(C)=O)c1 + [H]  101.5
C-H   [CH2]C(C)(C)c1ccc(C(C)C)cc1C(C)=O + [H]    100.0
C-H   [CH2]C(=O)c1cc(C(C)C)ccc1C(C)(C)C + [H]    95.8
C-C   CC(=O)c1[c]ccc(C(C)C)c1 + C[C](C)C         90.5
C-C   C[C]=O + CC(C)c1c[c]c(C(C)(C)C)cc1         89.4
C-H   C[C](C)c1ccc(C(C)(C)C)c(C(C)=O)c1 + [H]    86.8
C-C   [CH3] + CC(C)c1ccc(C(C)(C)C)c([C]=O)c1     79.8
C-C   C[CH]c1ccc(C(C)(C)C)c(C(C)=O)c1 + [CH3]    76.6
C-C   C[C](C)c1ccc(C(C)C)cc1C(C)=O + [CH3]       74.3

CC(C)c1cc(F)no1

bond  radicals formed            enthalpy of homolysis (kcal/mol)
C-F   CC(C)c1c[c]no1 + [F]       127.4
C-H   CC(C)c1[c]c(F)no1 + [H]    122.6
C-C   C[CH]C + Fc1c[c]on1        110.8
C-H   [CH2]C(C)c1cc(F)no1 + [H]  102.9
C-H   C[C](C)c1cc(F)no1 + [H]    84.4
C-C   [CH3] + C[CH]c1cc(F)no1    76.3

O=CC(CS)c1ccc([N+](=O)[O-])cc1

bond  radicals formed                           enthalpy of homolysis (kcal/mol)
C-H   O=CC(CS)c1c[c]c([N+](=O)[O-])cc1 + [H]    115.5
C-H   O=CC(CS)c1[c]cc([N+](=O)[O-])cc1 + [H]    113.5
C-H   O=CC([CH]S)c1ccc([N+](=O)[O-])cc1 + [H]   93.8
C-C   O=C[CH]CS + O=[N+]([O-])c1cc[c]cc1        92.1
C-H   O=[C]C(CS)c1ccc([N+](=O)[O-])cc1 + [H]    90.0
S-H   O=CC(C[S])c1ccc([N+](=O)[O-])cc1 + [H]    87.7
C-H   O=C[C](CS)c1ccc([N+](=O)[O-])cc1 + [H]    81.8
C-S   [CH2]C(C=O)c1ccc([N+](=O)[O-])cc1 + [SH]  75.3
C-C   [CH]=O + O=[N+]([O-])c1ccc([CH]CS)cc1     68.9
C-C   O=C[CH]c1ccc([N+](=O)[O-])cc1 + [CH2]S    66.3

CCCOC(=O)C(O)C(F)(F)F

bond  radicals formed                   enthalpy of homolysis (kcal/mol)
C-F   CCCOC(=O)C(O)[C](F)F + [F]        126.4
O-H   CCCOC(=O)C([O])C(F)(F)F + [H]     113.2
C-O   CCC[O] + O=[C]C(O)C(F)(F)F        103.3
C-H   [CH2]CCOC(=O)C(O)C(F)(F)F + [H]   101.9
C-H   C[CH]COC(=O)C(O)C(F)(F)F + [H]    100.1
C-H   CC[CH]OC(=O)C(O)C(F)(F)F + [H]    99.3
C-O   [CH2]CC + [O]C(=O)C(O)C(F)(F)F    95.1
C-O   CCCOC(=O)[CH]C(F)(F)F + [OH]      94.1
C-C   [CH3] + [CH2]COC(=O)C(O)C(F)(F)F  91.3
C-C   [CH2]C + [CH2]OC(=O)C(O)C(F)(F)F  91.1
C-H   CCCOC(=O)[C](O)C(F)(F)F + [H]     88.3
C-C   CCCO[C]=O + O[CH]C(F)(F)F         87.7
C-C   CCCOC(=O)[CH]O + F[C](F)F         81.2